Calculated positions (Å), relaxed molecules. Atoms in the order of the SMILES, hydrogens last

## C=C[C@H](OC/C=C/C(F)(F)F)[S@](C)=O

Double bonds: C1=C2, C6=C7, S12=O14

Angles: C1–C2–C3 123°, C2–C3–O4 111°, C2–C3–S12 111°, O4–C3–S12 106°, C3–O4–C5 114°, O4–C5–C6 113°, C5–C6–C7 124°, C6–C7–C8 123°, C7–C8–F9 111°, C7–C8–F10 113°, C7–C8–F11 111°, F9–C8–F10 107°, F9–C8–F11 106°, F10–C8–F11 107°, C3–S12–C13 97°, C3–S12–O14 106°, C13–S12–O14 106°

C3 [C@H]: H18, O4, S12 anticlockwise seen from C2
C6=C7 E: C5 and C8 on opposite sides

25
C=C[C@H](OC/C=C/C(F)(F)F)[S@](C)=O
C -0.518 -1.142 2.435
C 0.505 -0.819 1.645
C 0.432 -0.855 0.156
O -0.892 -0.958 -0.283
C -1.141 -0.333 -1.535
C -1.341 1.145 -1.408
C -1.378 1.791 -0.248
C -1.573 3.263 -0.154
F -0.539 3.848 0.472
F -1.699 3.855 -1.344
F -2.668 3.564 0.559
S 1.310 -2.340 -0.511
C 2.946 -1.911 0.099
O 1.358 -2.149 -1.982
H -0.419 -1.105 3.510
H -1.470 -1.435 2.018
H 1.453 -0.516 2.070
H 0.945 0.002 -0.297
H -2.049 -0.794 -1.925
H -0.336 -0.553 -2.237
H -1.458 1.691 -2.336
H -1.276 1.281 0.700
H 2.994 -2.051 1.176
H 3.630 -2.596 -0.396
H 3.185 -0.886 -0.184

## COOc1cccc(C)c1

Aromatic bonds: C4:C5, C4:C10, C5:C6, C6:C7, C7:C8, C8:C10

Angles: C1–O2–O3 106°, O2–O3–C4 111°, O3–C4–C5 114°, O3–C4–C10 124°, C5–C4–C10 121°, C4–C5–C6 119°, C5–C6–C7 121°, C6–C7–C8 120°, C7–C8–C9 121°, C7–C8–C10 119°, C9–C8–C10 119°, C4–C10–C8 120°

20
COOc1cccc(C)c1
C 1.536 -2.922 0.321
O 1.285 -1.972 1.341
O 1.922 -0.757 0.901
C 0.990 0.127 0.405
C 1.533 1.326 -0.056
C 0.679 2.285 -0.572
C -0.696 2.055 -0.635
C -1.227 0.857 -0.173
C -2.706 0.595 -0.217
C -0.371 -0.116 0.355
H 1.078 -2.615 -0.619
H 1.072 -3.838 0.681
H 2.606 -3.070 0.190
H 2.599 1.484 -0.004
H 1.084 3.220 -0.932
H -1.352 2.809 -1.046
H -3.126 0.574 0.789
H -2.920 -0.366 -0.682
H -3.222 1.370 -0.780
H -0.767 -1.046 0.733

## CC/C=C/C=C/C=C\Oc1ccccc1

Double bonds: C3=C4, C5=C6, C7=C8
Aromatic bonds: C10:C11, C10:C15, C11:C12, C12:C13, C13:C14, C14:C15

Angles: C1–C2–C3 112°, C2–C3–C4 125°, C3–C4–C5 124°, C4–C5–C6 124°, C5–C6–C7 123°, C6–C7–C8 125°, C7–C8–O9 121°, C8–O9–C10 117°, O9–C10–C11 123°, O9–C10–C15 116°, C11–C10–C15 121°, C10–C11–C12 119°, C11–C12–C13 121°, C12–C13–C14 120°, C13–C14–C15 120°, C10–C15–C14 119°

C3=C4 E: C2 and C5 on opposite sides
C5=C6 E: C4 and C7 on opposite sides
C7=C8 Z: C6 and O9 on the same side

31
CC/C=C/C=C/C=C\Oc1ccccc1
C -5.997 1.181 -1.914
C -5.250 -0.031 -1.358
C -3.846 -0.109 -1.867
C -2.749 -0.025 -1.101
C -1.399 -0.086 -1.618
C -0.297 0.022 -0.848
C 1.046 -0.040 -1.375
C 2.159 0.104 -0.644
O 2.097 0.407 0.688
C 3.150 0.003 1.471
C 3.904 -1.129 1.189
C 4.944 -1.482 2.047
C 5.220 -0.722 3.175
C 4.444 0.402 3.452
C 3.410 0.770 2.603
H -7.029 1.198 -1.567
H -6.008 1.164 -3.004
H -5.515 2.105 -1.600
H -5.237 0.006 -0.268
H -5.787 -0.939 -1.640
H -3.723 -0.222 -2.941
H -2.860 0.094 -0.027
H -1.285 -0.220 -2.689
H -0.405 0.163 0.221
H 1.179 -0.201 -2.437
H 3.155 0.049 -1.064
H 3.672 -1.738 0.328
H 5.532 -2.362 1.828
H 6.027 -1.001 3.836
H 4.648 0.997 4.330
H 2.802 1.642 2.795

## C=CO[C@H](/C=C\C(N)=O)C(C)C

Double bonds: C1=C2, C5=C6, C7=O9

Angles: C1–C2–O3 128°, C2–O3–C4 117°, O3–C4–C5 109°, O3–C4–C10 107°, C5–C4–C10 112°, C4–C5–C6 127°, C5–C6–C7 124°, C6–C7–N8 114°, C6–C7–O9 124°, N8–C7–O9 122°, C4–C10–C11 110°, C4–C10–C12 112°, C11–C10–C12 111°

C4 [C@H]: H16, C5, C10 anticlockwise seen from O3
C5=C6 Z: C4 and C7 on the same side

27
C=CO[C@H](/C=C\C(N)=O)C(C)C
C -1.292 0.435 -2.712
C -0.485 1.412 -2.297
O 0.265 1.462 -1.171
C 0.210 0.317 -0.315
C -1.101 0.320 0.417
C -1.730 -0.726 0.963
C -1.236 -2.123 0.884
N -2.117 -3.056 1.344
O -0.137 -2.433 0.456
C 1.407 0.406 0.636
C 2.706 0.275 -0.147
C 1.388 1.685 1.465
H -1.807 0.568 -3.650
H -1.458 -0.479 -2.164
H -0.350 2.318 -2.873
H 0.315 -0.588 -0.913
H -1.563 1.297 0.509
H -2.670 -0.560 1.472
H -1.874 -4.022 1.230
H -3.063 -2.815 1.568
H 1.310 -0.456 1.298
H 2.730 -0.659 -0.708
H 2.817 1.101 -0.848
H 3.560 0.287 0.530
H 1.450 2.561 0.819
H 2.241 1.703 2.143
H 0.483 1.766 2.066

## CC(=O)O[C@H]1C[C@@H]2CCC[C@H]1C2

Double bond: C2=O3

Angles: C1–C2–O3 125°, C1–C2–O4 111°, O3–C2–O4 124°, C2–O4–C5 116°, O4–C5–C6 107°, O4–C5–C11 111°, C6–C5–C11 106°, C5–C6–C7 106°, C6–C7–C8 112°, C6–C7–C12 102°, C8–C7–C12 109°, C7–C8–C9 111°, C8–C9–C10 112°, C9–C10–C11 112°, C5–C11–C10 110°, C5–C11–C12 102°, C10–C11–C12 109°, C7–C12–C11 101°

28
CC(=O)O[C@H]1C[C@@H]2CCC[C@H]1C2
C 3.694 1.825 0.411
C 2.309 1.435 0.837
O 1.915 1.403 1.976
O 1.551 1.118 -0.228
C 0.196 0.709 0.071
C -0.589 0.745 -1.252
C -1.066 -0.700 -1.487
C -2.400 -0.972 -0.788
C -2.357 -0.539 0.679
C -1.084 -1.016 1.380
C 0.162 -0.755 0.529
C 0.038 -1.506 -0.799
H 3.645 2.636 -0.313
H 4.265 2.130 1.280
H 4.174 0.978 -0.074
H -0.191 1.383 0.833
H -1.412 1.460 -1.221
H 0.092 1.055 -2.044
H -1.150 -0.925 -2.550
H -2.618 -2.041 -0.853
H -3.208 -0.449 -1.303
H -2.406 0.551 0.730
H -3.237 -0.906 1.207
H -0.982 -0.522 2.348
H -1.148 -2.090 1.571
H 1.058 -1.003 1.093
H -0.219 -2.558 -0.666
H 0.970 -1.446 -1.363

## C=C[C@H](O)OC#N

Double bond: C1=C2
Triple bond: C6#N7

Angles: C1–C2–C3 123°, C2–C3–O4 115°, C2–C3–O5 108°, O4–C3–O5 111°, C3–O5–C6 112°, O5–C6–N7 179°

C3 [C@H]: H11, O4, O5 anticlockwise seen from C2

12
C=C[C@H](O)OC#N
C 0.953 -0.537 1.406
C 0.827 0.330 0.407
C -0.495 0.845 -0.070
O -1.589 0.159 0.378
O -0.464 0.871 -1.556
C -0.440 -0.315 -2.063
N -0.432 -1.389 -2.502
H 1.926 -0.883 1.718
H 0.094 -0.910 1.946
H 1.692 0.720 -0.112
H -0.646 1.895 0.157
H -1.424 -0.786 0.288

## C/C=N\C(=O)CCC(=O)O

Double bonds: C2=N3, C4=O5, C8=O9

Angles: C1–C2–N3 127°, C2–N3–C4 121°, N3–C4–O5 123°, N3–C4–C6 114°, O5–C4–C6 123°, C4–C6–C7 111°, C6–C7–C8 112°, C7–C8–O9 126°, C7–C8–O10 112°, O9–C8–O10 123°

C2=N3 Z: C1 and C4 on the same side

19
C/C=N\C(=O)CCC(=O)O
C -0.819 0.727 -2.363
C -1.942 -0.037 -1.738
N -1.893 -0.773 -0.704
C -0.688 -0.996 -0.028
O 0.164 -1.751 -0.440
C -0.612 -0.322 1.323
C 0.778 -0.419 1.913
C 1.774 0.370 1.111
O 1.506 1.137 0.221
O 3.035 0.145 1.520
H 0.076 0.726 -1.747
H -0.586 0.284 -3.332
H -1.136 1.753 -2.545
H -2.914 0.043 -2.221
H -1.342 -0.808 1.972
H -0.925 0.717 1.213
H 1.120 -1.452 1.949
H 0.800 -0.036 2.934
H 3.604 0.690 0.962

## C#C/C=C(/O)Cc1ccc(F)cc1

Double bond: C3=C4
Triple bond: C1#C2
Aromatic bonds: C7:C8, C7:C13, C8:C9, C9:C10, C10:C12, C12:C13

Angles: C1–C2–C3 179°, C2–C3–C4 123°, C3–C4–O5 123°, C3–C4–C6 125°, O5–C4–C6 112°, C4–C6–C7 111°, C6–C7–C8 121°, C6–C7–C13 120°, C8–C7–C13 119°, C7–C8–C9 121°, C8–C9–C10 118°, C9–C10–F11 119°, C9–C10–C12 122°, F11–C10–C12 119°, C10–C12–C13 118°, C7–C13–C12 121°

C3=C4 E: C2 and O5 on opposite sides

22
C#C/C=C(/O)Cc1ccc(F)cc1
C -1.752 -3.089 -1.590
C -1.340 -2.024 -1.986
C -0.883 -0.768 -2.466
C 0.170 -0.122 -1.934
O 0.594 1.089 -2.377
C 0.990 -0.608 -0.785
C 0.658 0.140 0.485
C 1.453 1.193 0.930
C 1.131 1.893 2.089
C 0.000 1.520 2.789
F -0.318 2.187 3.912
C -0.819 0.484 2.374
C -0.480 -0.203 1.215
H -2.109 -4.027 -1.243
H -1.424 -0.321 -3.291
H 0.005 1.401 -3.071
H 0.810 -1.672 -0.652
H 2.042 -0.465 -1.034
H 2.333 1.473 0.367
H 1.740 2.709 2.447
H -1.692 0.227 2.953
H -1.109 -1.013 0.870